Enthalpies of homolysis (computed, gas phase, 298.15 K, ±2 kJ/mol)

C=Cc1cc[nH]c1SC

| bond | radicals formed | enthalpy of homolysis (kJ/mol) |
| --- | --- | --- |
| C-C | vinyl radical, [CH]=C + CSc1[c]cc[nH]1 | 529 |
| C-S | C=Cc1[c][nH]cc1 + C[S] | 399 |
| C-S | C=Cc1cc[nH]c1[S] + methyl radical, [CH3] | 237 |
| C-H | [CH]=Cc1cc[nH]c1SC + hydrogen atom, [H] | 466 |
| C-H | C=[C]c1cc[nH]c1SC + hydrogen atom, [H] | 439 |
| C-H | C=Cc1[c]c[nH]c1SC + hydrogen atom, [H] | 498 |
| C-H | C=Cc1c[c][nH]c1SC + hydrogen atom, [H] | 499 |
| N-H | C=CC1=C(SC)[N]C=C1 + hydrogen atom, [H] | 383 |
| C-H | [CH2]Sc1[nH]ccc1C=C + hydrogen atom, [H] | 399 |

NCCc1cccc(Cc2ccccc2)c1

| bond | radicals formed | enthalpy of homolysis (kJ/mol) |
| --- | --- | --- |
| C-N | amino radical, [NH2] + [CH2]Cc1cccc(Cc2ccccc2)c1 | 365 |
| C-C | [CH2]N + [CH2]c1cccc(Cc2ccccc2)c1 | 298 |
| C-C | [CH2]CN + [c]1cccc(Cc2ccccc2)c1 | 436 |
| C-C | NCCc1c[c]ccc1 + benzyl radical, [CH2]c1ccccc1 | 380 |
| C-C | [CH2]c1cccc(CCN)c1 + phenyl radical, [c]1ccccc1 | 380 |
| N-H | [NH]CCc1cccc(Cc2ccccc2)c1 + hydrogen atom, [H] | 421 |
| C-H | N[CH]Cc1cccc(Cc2ccccc2)c1 + hydrogen atom, [H] | 385 |
| C-H | NC[CH]c1cccc(Cc2ccccc2)c1 + hydrogen atom, [H] | 376 |
| C-H | NCCc1[c]ccc(Cc2ccccc2)c1 + hydrogen atom, [H] | 472 |
| C-H | NCCc1c[c]cc(Cc2ccccc2)c1 + hydrogen atom, [H] | 470 |
| C-H | NCCc1cc[c]c(Cc2ccccc2)c1 + hydrogen atom, [H] | 472 |
| C-H | NCCc1cccc([CH]c2ccccc2)c1 + hydrogen atom, [H] | 349 |
| C-H | NCCc1cccc(Cc2[c]cccc2)c1 + hydrogen atom, [H] | 471 |
| C-H | NCCc1cccc(Cc2c[c]ccc2)c1 + hydrogen atom, [H] | 470 |
| C-H | NCCc1cccc(Cc2cc[c]cc2)c1 + hydrogen atom, [H] | 473 |
| C-H | NCCc1[c]c(Cc2ccccc2)ccc1 + hydrogen atom, [H] | 469 |

NCCC=NCCc1ccccc1

| bond | radicals formed | enthalpy of homolysis (kJ/mol) |
| --- | --- | --- |
| C-N | amino radical, [NH2] + [CH2]CC=NCCc1ccccc1 | 364 |
| C-C | [CH2]N + [CH2]C=NCCc1ccccc1 | 306 |
| C-C | [CH2]CN + [CH]=NCCc1ccccc1 | 389 |
| C-N | [N]=CCCN + [CH2]Cc1ccccc1 | 324 |
| C-C | [CH2]N=CCCN + benzyl radical, [CH2]c1ccccc1 | 284 |
| C-C | [CH2]CN=CCCN + phenyl radical, [c]1ccccc1 | 437 |
| N-H | [NH]CCC=NCCc1ccccc1 + hydrogen atom, [H] | 420 |
| C-H | N[CH]CC=NCCc1ccccc1 + hydrogen atom, [H] | 390 |
| C-H | NC[CH]C=NCCc1ccccc1 + hydrogen atom, [H] | 377 |
| C-H | NCC[C]=NCCc1ccccc1 + hydrogen atom, [H] | 408 |
| C-H | NCCC=N[CH]Cc1ccccc1 + hydrogen atom, [H] | 369 |
| C-H | NCCC=NC[CH]c1ccccc1 + hydrogen atom, [H] | 383 |
| C-H | NCCC=NCCc1[c]cccc1 + hydrogen atom, [H] | 473 |
| C-H | NCCC=NCCc1c[c]ccc1 + hydrogen atom, [H] | 471 |
| C-H | NCCC=NCCc1cc[c]cc1 + hydrogen atom, [H] | 472 |